Isomers, computed (gas phase, 298.15 K, ±1 kJ/mol):

**C14H20BN3O2S**

| isomer | relative enthalpy (kJ/mol) |
| --- | --- |
| C#Cc1cc(B(O)O)cnc1S[C@H]1CC[C@H](CN)CCN1 | 0 |
| C#Cc1cc(B(O)O)cnc1S[C@H]1CC[C@@H](CN)CCN1 | 13 |

**C16H36N2Si**

| isomer | relative enthalpy (kJ/mol) |
| --- | --- |
| CC(C)[C@]1([Si](C)(C)CNN)CCC[C@@H](C(C)(C)C)C1 | 0 |
| CC(C)[C@]1([Si](C)(C)CNN)CCC[C@H](C(C)(C)C)C1 | 16 |

**C9H12OS**

| isomer | relative enthalpy (kJ/mol) |
| --- | --- |
| C#CC/C=C/S[C@H](C=C)OC | 0 |
| C#CC/C=C\S[C@H](C=C)OC | 0 |

**C7H10O2**

| isomer | relative enthalpy (kJ/mol) |
| --- | --- |
| C=C/C=C/COC(C)=O | 0 |
| C=C/C=C\COC(C)=O | 6 |

**C11H10**

| isomer | relative enthalpy (kJ/mol) |
| --- | --- |
| CC#C[C@H]1C=CC2=CC=C[C@@H]21 | 0 |
| CC#C[C@H]1C=CC2=CC=C[C@H]21 | 5 |

**C6H11NO4**

| isomer | relative enthalpy (kJ/mol) |
| --- | --- |
| O=[N+]([O-])O[C@H]1CCC[C@@H](O)C1 | 2 |
| O=[N+]([O-])O[C@H]1CCC[C@H](O)C1 | 0 |

**C9H18N4O4S2**

| isomer | relative enthalpy (kJ/mol) |
| --- | --- |
| CN(C)CN[C@]1(C#CNO)O[C@@]1(C)SCS(N)(=O)=O | 7 |
| CN(C)CN[C@]1(C#CNO)O[C@]1(C)SCS(N)(=O)=O | 0 |

**C16H25N3O**

| isomer | relative enthalpy (kJ/mol) |
| --- | --- |
| NCc1ccccc1/N=C/N1CCCCCC[C@H]1CO | 0 |
| NCc1ccccc1/N=C\N1CCCCCC[C@H]1CO | 25 |